**Bond strengths, computed (isolated molecules, 298.15 K, ±0.5 kcal/mol)**

[SiH3]N1CC1

| bond | radicals formed | bond dissociation enthalpy (kcal/mol) |
| --- | --- | --- |
| C-H | [SiH3]N1[CH]C1 + hydrogen atom, [H] | 102.9 |
| Si-H | [SiH2]N1CC1 + hydrogen atom, [H] | 91.1 |
| N-Si | [SiH3] + C1C[N]1 | 90.5 |

C#CC1=NCCO1

| bond | radicals formed | bond dissociation enthalpy (kcal/mol) |
| --- | --- | --- |
| C-C | [C]#C + [C]1=NCCO1 | 138.0 |
| C-H | [C]#CC1=NCCO1 + hydrogen atom, [H] | 134.1 |
| C-H | C#CC1=NC[CH]O1 + hydrogen atom, [H] | 95.3 |
| C-H | C#CC1=N[CH]CO1 + hydrogen atom, [H] | 83.4 |

COC(=O)C1CC(CO)C(=O)O1

| bond | radicals formed | bond dissociation enthalpy (kcal/mol) |
| --- | --- | --- |
| O-H | COC(=O)C1CC(C[O])C(=O)O1 + hydrogen atom, [H] | 107.1 |
| C-O | methoxy radical, C[O] + O=[C]C1CC(CO)C(=O)O1 | 101.0 |
| C-H | COC(=O)C1[CH]C(CO)C(=O)O1 + hydrogen atom, [H] | 101.0 |
| C-H | [CH2]OC(=O)C1CC(CO)C(=O)O1 + hydrogen atom, [H] | 100.0 |
| C-O | [CH2]C1CC(C(=O)OC)OC1=O + hydroxyl radical, [OH] | 96.7 |
| C-H | COC(=O)C1CC([CH]O)C(=O)O1 + hydrogen atom, [H] | 94.5 |
| C-H | COC(=O)C1C[C](CO)C(=O)O1 + hydrogen atom, [H] | 94.4 |
| C-H | COC(=O)[C]1CC(CO)C(=O)O1 + hydrogen atom, [H] | 89.9 |
| C-O | methyl radical, [CH3] + [O]C(=O)C1CC(CO)C(=O)O1 | 89.9 |
| C-C | CO[C]=O + O=C1O[CH]CC1CO | 89.3 |
| C-C | COC(=O)C1C[CH]C(=O)O1 + [CH2]O | 84.6 |

Nc1ccccc1C(=O)C1CCCNC1

| bond | radicals formed | bond dissociation enthalpy (kcal/mol) |
| --- | --- | --- |
| C-H | Nc1cc[c]cc1C(=O)C1CCCNC1 + hydrogen atom, [H] | 114.0 |
| C-H | Nc1[c]cccc1C(=O)C1CCCNC1 + hydrogen atom, [H] | 113.3 |
| C-H | Nc1c[c]ccc1C(=O)C1CCCNC1 + hydrogen atom, [H] | 112.4 |
| C-H | Nc1ccc[c]c1C(=O)C1CCCNC1 + hydrogen atom, [H] | 110.4 |
| C-N | amino radical, [NH2] + O=C(c1[c]cccc1)C1CCCNC1 | 106.1 |
| C-C | Nc1[c]cccc1 + O=[C]C1CCCNC1 | 101.4 |
| C-H | Nc1ccccc1C(=O)C1C[CH]CNC1 + hydrogen atom, [H] | 99.8 |
| C-H | Nc1ccccc1C(=O)C1[CH]CCNC1 + hydrogen atom, [H] | 97.7 |
| N-H | [NH]c1ccccc1C(=O)C1CCCNC1 + hydrogen atom, [H] | 95.8 |
| N-H | Nc1ccccc1C(=O)C1CCC[N]C1 + hydrogen atom, [H] | 94.7 |
| C-H | Nc1ccccc1C(=O)C1CC[CH]NC1 + hydrogen atom, [H] | 91.5 |
| C-H | Nc1ccccc1C(=O)[C]1CCCNC1 + hydrogen atom, [H] | 91.5 |
| C-H | Nc1ccccc1C(=O)C1[CH]NCCC1 + hydrogen atom, [H] | 91.4 |
| C-C | Nc1ccccc1[C]=O + [CH]1CCCNC1 | 83.3 |